**Calculated vibrations (gas phase, harmonic)**

CN[C@H]1C[C@H]([C@H](OC(F)(F)[C@H]2CCC[C@H]2C)N(C)C)CCO1, C16H30F2N2O2

Vibrational wavenumbers, cm⁻¹: 29, 33, 40, 67, 72, 96, 106, 120, 122, 138, 149, 165, 172, 197, 205, 214, 230, 253, 262, 269, 279, 295, 309, 323, 328, 366, 372, 382, 441, 462, 478, 506, 531, 550, 561, 584, 608, 617, 643, 703, 733, 751, 800, 809, 831, 844, 854, 874, 880, 893, 911, 914, 936, 954, 990, 992, 1010, 1021, 1036, 1059, 1063, 1078, 1080, 1088, 1096, 1115, 1122, 1128, 1137, 1149, 1158, 1161, 1173, 1186, 1198, 1205, 1221, 1223, 1231, 1251, 1253, 1279, 1292, 1295, 1302, 1308, 1313, 1331, 1333, 1345, 1346, 1355, 1361, 1380, 1385, 1387, 1391, 1405, 1417, 1417, 1425, 1435, 1448, 1460, 1474, 1481, 1490, 1492, 1495, 1496, 1498, 1501, 1504, 1507, 1509, 1513, 1516, 1523, 1530, 1530, 2976, 2998, 3004, 3012, 3014, 3020, 3038, 3044, 3049, 3055, 3056, 3072, 3076, 3079, 3083, 3086, 3090, 3093, 3095, 3104, 3106, 3109, 3116, 3124, 3125, 3128, 3130, 3130, 3132, 3547
Zero-point energy: 290.0 kcal/mol
Entropy at 298.15 K (vibrations below 60 cm^-1 counted as 60): 658.9 J/(mol K)
Rotational constants (GHz): 0.560, 0.151, 0.137

CN[C@H]1C[C@H]([C@H](OC(F)(F)[C@@H]2CCC[C@@H]2C)N(C)C)CCO1, C16H30F2N2O2

Vibrational wavenumbers, cm⁻¹: 24, 28, 43, 52, 67, 78, 87, 101, 112, 125, 151, 157, 167, 183, 198, 211, 213, 235, 242, 253, 278, 291, 304, 314, 322, 365, 392, 400, 424, 440, 477, 518, 527, 534, 553, 605, 632, 650, 662, 718, 724, 745, 792, 799, 825, 843, 857, 861, 877, 909, 912, 930, 948, 969, 987, 993, 1009, 1026, 1040, 1049, 1053, 1063, 1066, 1071, 1108, 1109, 1110, 1120, 1121, 1132, 1159, 1165, 1175, 1183, 1191, 1200, 1221, 1228, 1235, 1255, 1257, 1267, 1294, 1296, 1309, 1318, 1324, 1336, 1342, 1347, 1352, 1365, 1366, 1373, 1386, 1390, 1393, 1412, 1414, 1419, 1427, 1438, 1444, 1457, 1476, 1488, 1489, 1493, 1494, 1496, 1497, 1504, 1510, 1510, 1511, 1518, 1524, 1525, 1532, 1534, 2997, 3006, 3008, 3018, 3039, 3042, 3043, 3049, 3055, 3059, 3064, 3072, 3078, 3087, 3088, 3088, 3094, 3094, 3096, 3100, 3102, 3108, 3109, 3124, 3129, 3131, 3137, 3139, 3161, 3537
Zero-point energy: 290.0 kcal/mol
Entropy at 298.15 K (vibrations below 60 cm^-1 counted as 60): 670.4 J/(mol K)
Rotational constants (GHz): 0.414, 0.183, 0.153

CN[C@H]1C[C@@](C)(CCCc2cnncn2)[C@]1(N)Cc1ncon1, C15H23N7O

Vibrational wavenumbers, cm⁻¹: 18, 24, 39, 54, 62, 65, 78, 88, 118, 121, 154, 168, 191, 215, 232, 257, 263, 287, 298, 314, 322, 338, 354, 362, 366, 377, 394, 440, 459, 513, 528, 576, 624, 625, 650, 682, 698, 733, 747, 777, 806, 830, 851, 867, 876, 893, 904, 912, 923, 927, 943, 961, 972, 981, 984, 992, 1005, 1009, 1040, 1046, 1049, 1064, 1073, 1084, 1114, 1127, 1135, 1154, 1157, 1160, 1170, 1188, 1203, 1236, 1251, 1255, 1271, 1280, 1282, 1300, 1304, 1312, 1321, 1331, 1345, 1346, 1351, 1374, 1379, 1392, 1404, 1419, 1459, 1474, 1478, 1478, 1486, 1489, 1498, 1504, 1507, 1508, 1519, 1523, 1526, 1564, 1600, 1602, 1662, 2982, 3011, 3028, 3040, 3049, 3050, 3051, 3056, 3075, 3076, 3089, 3097, 3113, 3114, 3118, 3119, 3124, 3190, 3193, 3282, 3479, 3516, 3556
Zero-point energy: 243.7 kcal/mol
Entropy at 298.15 K (vibrations below 60 cm^-1 counted as 60): 647.6 J/(mol K)
Rotational constants (GHz): 0.535, 0.146, 0.128

CN[C@H]1C[C@H](C)[C@H](O)[C@@]1(C)C(C)C, C11H23NO

Vibrational wavenumbers, cm⁻¹: 30, 66, 86, 136, 168, 185, 213, 237, 246, 255, 261, 265, 282, 308, 312, 319, 334, 363, 369, 404, 447, 458, 542, 581, 625, 698, 788, 811, 836, 876, 882, 921, 940, 947, 968, 970, 980, 1026, 1044, 1048, 1099, 1119, 1132, 1139, 1146, 1163, 1173, 1179, 1185, 1220, 1241, 1245, 1289, 1301, 1328, 1344, 1364, 1367, 1374, 1380, 1390, 1404, 1406, 1413, 1424, 1431, 1460, 1486, 1491, 1495, 1498, 1500, 1506, 1509, 1511, 1514, 1521, 1526, 1528, 2948, 2962, 3012, 3019, 3028, 3031, 3039, 3052, 3060, 3062, 3084, 3095, 3103, 3103, 3106, 3109, 3119, 3126, 3129, 3137, 3151, 3554, 3843
Zero-point energy: 208.6 kcal/mol
Entropy at 298.15 K (vibrations below 60 cm^-1 counted as 60): 500.1 J/(mol K)
Rotational constants (GHz): 0.884, 0.799, 0.506

CN[C@H]1C[C@H](C)[C@@H](O)[C@]1(C)C(C)C, C11H23NO

Vibrational wavenumbers, cm⁻¹: 36, 75, 95, 103, 179, 195, 223, 229, 234, 252, 267, 280, 288, 294, 319, 326, 343, 351, 364, 381, 438, 484, 521, 560, 607, 661, 768, 816, 846, 860, 908, 930, 940, 950, 974, 977, 1002, 1026, 1065, 1079, 1105, 1121, 1124, 1137, 1148, 1172, 1177, 1200, 1204, 1218, 1229, 1254, 1283, 1303, 1323, 1350, 1354, 1364, 1372, 1382, 1397, 1402, 1412, 1419, 1423, 1436, 1459, 1482, 1492, 1496, 1501, 1503, 1504, 1506, 1508, 1515, 1521, 1527, 1529, 2904, 2958, 2999, 3005, 3025, 3027, 3030, 3035, 3045, 3047, 3079, 3094, 3098, 3100, 3103, 3105, 3115, 3117, 3123, 3125, 3146, 3546, 3825
Zero-point energy: 208.4 kcal/mol
Entropy at 298.15 K (vibrations below 60 cm^-1 counted as 60): 500.6 J/(mol K)
Rotational constants (GHz): 0.851, 0.787, 0.476

CN[C@H]1C[C@@H](C)[C@H](O)[C@]1(C)C(C)C, C11H23NO

Vibrational wavenumbers, cm⁻¹: 60, 88, 109, 134, 185, 200, 208, 220, 227, 239, 250, 255, 258, 275, 289, 328, 342, 361, 388, 429, 464, 475, 520, 554, 565, 654, 727, 820, 861, 868, 914, 928, 932, 954, 973, 994, 999, 1032, 1064, 1081, 1101, 1105, 1115, 1130, 1142, 1171, 1192, 1194, 1199, 1225, 1230, 1250, 1282, 1300, 1329, 1342, 1345, 1363, 1376, 1387, 1395, 1404, 1411, 1415, 1423, 1447, 1459, 1480, 1491, 1497, 1500, 1502, 1506, 1509, 1510, 1511, 1520, 1527, 1531, 2946, 2958, 2977, 3018, 3024, 3025, 3028, 3029, 3036, 3054, 3081, 3093, 3094, 3099, 3102, 3103, 3118, 3118, 3126, 3134, 3155, 3519, 3852
Zero-point energy: 208.3 kcal/mol
Entropy at 298.15 K (vibrations below 60 cm^-1 counted as 60): 498.7 J/(mol K)
Rotational constants (GHz): 0.880, 0.747, 0.528